## Proton affinities of COc1nc(F)c[nH]1, calculated (isolated molecules, 298.15 K, from a machine-learned potential, ±0.5 kcal/mol)

ion formed: atom, proton affinity (kcal/mol)
COc1[nH]cc(F)[nH+]1: N, 216.2
C[OH+]c1nc(F)c[nH]1: O, 171.1